Bond dissociation enthalpies of N=C(N)Cc1cccs1 (calculated, isolated molecules, 298.15 K, from a machine-learned potential, ±0.5 kcal/mol):

bond: radicals formed, bond dissociation enthalpy (kcal/mol)
C-N: N=[C]Cc1cccs1 + [NH2] (amino radical), 98.8
C-C: N=[C]N + [CH2]c1cccs1, 75.5
C-C: [CH2]C(=N)N + [c]1cccs1, 101.6
N-H: [N]=C(N)Cc1cccs1 + [H] (hydrogen atom), 95.9
N-H: [NH]C(=N)Cc1cccs1 + [H] (hydrogen atom), 100.9
C-H: N=C(N)[CH]c1cccs1 + [H] (hydrogen atom), 82.3
C-H: N=C(N)Cc1[c]ccs1 + [H] (hydrogen atom), 115.5
C-H: N=C(N)Cc1c[c]cs1 + [H] (hydrogen atom), 115.5
C-H: N=C(N)Cc1cc[c]s1 + [H] (hydrogen atom), 117.7